Electron affinities of radicals, computed (isolated molecules, 298.15 K, machine-learned potential, ±2 kJ/mol):

radical,anion,electron affinity (kJ/mol)
[CH2]S(=O)(=O)C(F)(F)n1ncnc1CC,[CH2-]S(=O)(=O)C(F)(F)n1ncnc1CC,307.5
CCc1ncoc1[N]C,CCc1ncoc1[N-]C,131.1
CCC1=C(NO)[N]N=N1,CCc1nn[n-]c1NO,295.2
CCc1nn[nH]c1[N]O,CCc1nn[nH]c1[N-]O,159.0
CCc1nn[nH]c1N[O],CCc1nn[nH]c1N[O-],151.6